Star of single atoms of C, H and S, C7H6S7, computed:

Start (Å):
S (0.06, 5.40, -0.09); C (-1.03, 2.47, -0.12); S (-1.47, 0.95, 0.02); H (-1.84, -0.45, -0.03); C (-2.35, -2.06, -0.01); S (-2.81, -3.55, -0.05); H (-1.46, -3.06, 0.06); C (-0.21, -2.13, -0.11); S (1.03, -1.23, -0.04); H (2.34, -0.19, 0.02); C (3.56, 0.59, -0.04); S (4.75, 1.42, 0.03); H (2.34, 1.61, 0.12); C (0.68, 1.65, -0.00); S (-2.45, 1.68, -0.01); H (-3.90, 1.67, -0.05); C (-3.58, 0.73, 0.02); S (1.38, -3.07, 0.01); H (2.63, -3.98, 0.01); C (2.34, -1.92, -0.05)

Relaxed: C3H3S3, C3H2S3 and CHS
Energy released: 1494 kcal/mol, ±2%

Heated to 2200 K, 1.5 ps at each temperature: C3H3S3, C2HS2 and 2 CHS